Reaction thermochemistry (calculated, isolated molecules, 298.15 K, ±3 kJ/mol)

reaction: type, ΔH (kJ/mol), Gibbs energy of reaction (kJ/mol)
- c1ccc(C2CC2)cc1 (cyclopropylbenzene) + O[N+](=O)[O-] (nitric acid) ⇌ O=[N+]([O-])c1ccccc1C1CC1 + O (water): nitration of the aromatic ring with nitric acid, -116.6, -110.4
- c1ccc(C2CC2)cc1 (cyclopropylbenzene) + [H][H] (hydrogen) ⇌ CC(C)c1ccccc1 (isopropylbenzene): opening of the three-membered ring with hydrogen, -153.0, -120.1
- c1ccc(C2CC2)cc1 (cyclopropylbenzene) + [H][H] (hydrogen) ⇌ CCCc1ccccc1: opening of the three-membered ring with hydrogen, -149.5, -118.6
- c1ccc(C2CC2)cc1 (cyclopropylbenzene) + O[N+](=O)[O-] (nitric acid) ⇌ O=[N+]([O-])c1cccc(C2CC2)c1 + O (water): nitration of the aromatic ring with nitric acid, -130.7, -125.0